Calculated conformers (gas phase, atoms numbered as in the SMILES, hydrogens last, machine-learned potential, ±0.1 kcal/mol):

CN(/C=C\[Si](C)(C)C)CS:

conformer,shape,relative energy (kcal/mol)
1,C1-N2-C3-C4 172°; C3-C4-Si5-C6 45°; C1-N2-C9-S10 -69°; N2-C9-S10-H27 -67°,0.00
2,C1-N2-C3-C4 -11°; C3-C4-Si5-C6 56°; C1-N2-C9-S10 -67°; N2-C9-S10-H27 -65°,0.08

CN(/C=C/[Si](C)(C)C)C[S@](C)=O:

conformer,shape,relative energy (kcal/mol)
1,C1-N2-C3-C4 1°; C3-C4-Si5-C6 4°; C1-N2-C9-S10 72°; N2-C9-S10-C11 57°,0.00
2,C1-N2-C3-C4 -2°; C3-C4-Si5-C6 -124°; C1-N2-C9-S10 -68°; N2-C9-S10-C11 -69°,0.39
3,C1-N2-C3-C4 -6°; C3-C4-Si5-C6 -121°; C1-N2-C9-S10 -73°; N2-C9-S10-C11 179°,0.58
4,C1-N2-C3-C4 171°; C3-C4-Si5-C6 -2°; C1-N2-C9-S10 88°; N2-C9-S10-C11 56°,0.87

CN(/C=C/[Si](C)(C)C)C[N+](=O)[O-]:

conformer,shape,relative energy (kcal/mol)
1,C1-N2-C3-C4 156°; C3-C4-Si5-C6 -1°; C1-N2-C9-N10 -82°; N2-C9-N10-O11 20°,0.00
2,C1-N2-C3-C4 -7°; C3-C4-Si5-C6 121°; C1-N2-C9-N10 -71°; N2-C9-N10-O11 -85°,0.60
3,C1-N2-C3-C4 -6°; C3-C4-Si5-C6 118°; C1-N2-C9-N10 -75°; N2-C9-N10-O11 73°,0.62
4,C1-N2-C3-C4 7°; C3-C4-Si5-C6 -57°; C1-N2-C9-N10 70°; N2-C9-N10-O11 -95°,1.95

CN(/C=C\[Si](C)(C)C)C[N+](=O)[O-]:

conformer,shape,relative energy (kcal/mol)
1,C1-N2-C3-C4 170°; C3-C4-Si5-C6 -64°; C1-N2-C9-N10 -72°; N2-C9-N10-O11 173°,0.00
2,C1-N2-C3-C4 -9°; C3-C4-Si5-C6 172°; C1-N2-C9-N10 -72°; N2-C9-N10-O11 -92°,0.90
3,C1-N2-C3-C4 3°; C3-C4-Si5-C6 67°; C1-N2-C9-N10 77°; N2-C9-N10-O11 -69°,1.18
4,C1-N2-C3-C4 -132°; C3-C4-Si5-C6 171°; C1-N2-C9-N10 -65°; N2-C9-N10-O11 -10°,1.24

CN(/C=C\[Si](C)(C)C)Cc1ccc(C#N)cc1:

conformer,shape,relative energy (kcal/mol)
1,C1-N2-C3-C4 4°; C3-C4-Si5-C6 -51°; C1-N2-C9-C10 64°; N2-C9-C10-C11 -144°,0.00
2,C1-N2-C3-C4 6°; C3-C4-Si5-C6 -54°; C1-N2-C9-C10 66°; N2-C9-C10-C11 30°,0.01
3,C1-N2-C3-C4 170°; C3-C4-Si5-C6 179°; C1-N2-C9-C10 -68°; N2-C9-C10-C11 -32°,0.09
4,C1-N2-C3-C4 -3°; C3-C4-Si5-C6 -78°; C1-N2-C9-C10 -62°; N2-C9-C10-C11 -48°,0.12
5,C1-N2-C3-C4 15°; C3-C4-Si5-C6 -178°; C1-N2-C9-C10 -70°; N2-C9-C10-C11 -37°,0.38

CN(/C=C/[Si](C)(C)C)Cc1ccc(Cl)cc1:

conformer,shape,relative energy (kcal/mol)
1,C1-N2-C3-C4 6°; C3-C4-Si5-C6 4°; C1-N2-C9-C10 62°; N2-C9-C10-C11 -141°,0.00
2,C1-N2-C3-C4 -6°; C3-C4-Si5-C6 -3°; C1-N2-C9-C10 -60°; N2-C9-C10-C11 -49°,0.05
3,C1-N2-C3-C4 9°; C3-C4-Si5-C6 -112°; C1-N2-C9-C10 -67°; N2-C9-C10-C11 -41°,0.29
4,C1-N2-C3-C4 -151°; C3-C4-Si5-C6 -123°; C1-N2-C9-C10 -145°; N2-C9-C10-C11 -153°,1.00